## Geometry and vibrations of CS[C@@H](CCc1cnccn1)c1ccccc1, C14H16N2S, calculated (isolated molecules, Å, at the energy minimum)

Harmonic vibrations (cm^-1): 32, 53, 59, 65, 72, 90, 130, 151, 188, 196, 238, 247, 306, 338, 387, 410, 414, 424, 512, 536, 567, 601, 625, 642, 709, 734, 746, 771, 775, 814, 830, 855, 858, 901, 932, 949, 973, 979, 985, 987, 995, 1005, 1018, 1033, 1047, 1050, 1068, 1082, 1101, 1157, 1173, 1197, 1200, 1206, 1225, 1226, 1251, 1266, 1319, 1330, 1349, 1355, 1371, 1376, 1387, 1438, 1473, 1481, 1487, 1490, 1497, 1510, 1530, 1578, 1624, 1632, 1650, 3027, 3040, 3040, 3049, 3087, 3099, 3128, 3144, 3164, 3172, 3173, 3177, 3188, 3191, 3195, 3207
Zero-point energy: 713.8 kJ/mol
Entropy at 298.15 K (vibrations below 60 cm^-1 counted as 60): 534.0 J/(mol K)
Rotational constants (GHz): 0.699, 0.357, 0.286

33
C14H16N2S
C -1.8012 -1.9621 2.2423
S 3.2667 -0.2011 -0.7966
H 1.7209 -2.4535 -1.4808
N -1.0065 -2.3051 1.2287
H 3.2700 1.6876 -2.2975
C 0.6652 0.6528 -0.3944
C -0.9513 2.4797 0.9774
C 3.5155 1.5220 -1.2501
C -2.3374 -0.8523 -0.0979
H -0.4822 -3.1895 -1.2614
H -2.5419 -0.3989 -1.0596
C -0.1704 1.5650 1.6820
H 4.5700 1.7377 -1.0953
H -1.5843 3.1761 1.5084
H -0.0767 1.5893 -2.1724
H 1.3436 -2.0579 0.1863
H -1.5943 -2.4151 3.2032
C -1.2685 -1.7400 0.0477
C -0.3747 -2.1154 -1.1016
H 1.3517 -0.1792 -2.2181
N -3.1341 -0.5097 0.9106
C -0.1032 1.5824 -1.0894
H 1.2424 -0.0446 1.5518
H -0.1951 1.5541 2.7630
H -0.7167 -1.6174 -2.0112
C 1.1065 -1.8103 -0.8497
H -3.4830 -0.8020 2.9264
H 2.9177 2.1782 -0.6212
C 0.6353 0.6630 1.0024
C -2.8528 -1.0692 2.0889
H -1.5083 3.2020 -0.9642
C 1.4882 -0.3582 -1.1481
C -0.9112 2.4917 -0.4097